Calculated effects of one substituent (gas phase, 298.15 K, from a machine-learned potential, ±0.5 kcal/mol)

Bond dissociation enthalpy:

substituent,molecule,product,bond dissociation enthalpy (kcal/mol)
vinyl,C=CC(O)C(=O)OCOC,C=C[CH]C(=O)OCOC + [OH],77.1
ethynyl,C#CC(O)C(=O)OCOC,C#C[CH]C(=O)OCOC + [OH],78.6
mercapto,COCOC(=O)C(O)S,COCOC(=O)[CH]S + [OH],80.4
dimethylamino,COCOC(=O)C(O)N(C)C,COCOC(=O)[CH]N(C)C + [OH],80.6
amino,COCOC(=O)C(N)O,COCOC(=O)[CH]N + [OH],80.9
phenyl,COCOC(=O)C(O)c1ccccc1,COCOC(=O)[CH]c1ccccc1 + [OH],81.2
methylthio,COCOC(=O)C(O)SC,COCOC(=O)[CH]SC + [OH],81.7
acetamido,COCOC(=O)C(O)NC(C)=O,COCOC(=O)[CH]NC(C)=O + [OH],81.8
cyano,COCOC(=O)C(O)C#N,COCOC(=O)[CH]C#N + [OH],82.5
hydroxy,COCOC(=O)C(O)O,COCOC(=O)[CH]O + [OH],84.4
formyl,COCOC(=O)C(O)C=O,COCOC(=O)[CH]C=O + [OH],86.0
cyclopropyl,COCOC(=O)C(O)C1CC1,COCOC(=O)[CH]C1CC1 + [OH],86.9
acetyl,COCOC(=O)C(O)C(C)=O,COCOC(=O)[CH]C(C)=O + [OH],88.0
carboxy,COCOC(=O)C(O)C(=O)O,COCOC(=O)[CH]C(=O)O + [OH],88.0
carbamoyl,COCOC(=O)C(O)C(N)=O,COCOC(=O)[CH]C(N)=O + [OH],88.6
methyl,COCOC(=O)C(C)O,C[CH]C(=O)OCOC + [OH],89.5
tert-butyl,COCOC(=O)C(O)C(C)(C)C,COCOC(=O)[CH]C(C)(C)C + [OH],90.0
benzyl,COCOC(=O)C(O)Cc1ccccc1,COCOC(=O)[CH]Cc1ccccc1 + [OH],90.7
methoxycarbonyl,COCOC(=O)C(O)C(=O)OC,COCOC(=O)[CH]C(=O)OC + [OH],90.8
methoxy,COCOC(=O)C(O)OC,CO[CH]C(=O)OCOC + [OH],90.8
ethyl,CCC(O)C(=O)OCOC,CC[CH]C(=O)OCOC + [OH],90.8
isopropyl,COCOC(=O)C(O)C(C)C,COCOC(=O)[CH]C(C)C + [OH],91.2
chloro,COCOC(=O)C(O)Cl,COCOC(=O)[CH]Cl + [OH],91.3
H,COCOC(=O)CO,[CH2]C(=O)OCOC + [OH],91.3
hydroxymethyl,COCOC(=O)C(O)CO,COCOC(=O)[CH]CO + [OH],92.0
bromo,COCOC(=O)C(O)Br,COCOC(=O)[CH]Br + [OH],92.5
aminomethyl,COCOC(=O)C(O)CN,COCOC(=O)[CH]CN + [OH],92.5
acetoxy,COCOC(=O)C(O)OC(C)=O,COCOC(=O)[CH]OC(C)=O + [OH],92.9
trifluoromethyl,COCOC(=O)C(O)C(F)(F)F,COCOC(=O)[CH]C(F)(F)F + [OH],94.5
methylsulfonyl,COCOC(=O)C(O)S(C)(=O)=O,COCOC(=O)[CH]S(C)(=O)=O + [OH],94.6
nitro,COCOC(=O)C(O)[N+](=O)[O-],COCOC(=O)[CH][N+](=O)[O-] + [OH],96.9
fluoro,COCOC(=O)C(O)F,COCOC(=O)[CH]F + [OH],98.1

substituent,molecule,product,bond dissociation enthalpy (kcal/mol)
formyl,O=CCC(=O)Nc1cccc(CO)c1,O=CCC(=O)Nc1[c]c(CO)ccc1 + [H],113.2
acetyl,CC(=O)CC(=O)Nc1cccc(CO)c1,CC(=O)CC(=O)Nc1[c]c(CO)ccc1 + [H],113.2
aminomethyl,NCCC(=O)Nc1cccc(CO)c1,NCCC(=O)Nc1[c]c(CO)ccc1 + [H],113.2
carboxy,O=C(O)CC(=O)Nc1cccc(CO)c1,O=C(O)CC(=O)Nc1[c]c(CO)ccc1 + [H],113.2
acetamido,CC(=O)NCC(=O)Nc1cccc(CO)c1,CC(=O)NCC(=O)Nc1[c]c(CO)ccc1 + [H],113.2
carbamoyl,NC(=O)CC(=O)Nc1cccc(CO)c1,NC(=O)CC(=O)Nc1[c]c(CO)ccc1 + [H],113.2
methylsulfonyl,CS(=O)(=O)CC(=O)Nc1cccc(CO)c1,CS(=O)(=O)CC(=O)Nc1[c]c(CO)ccc1 + [H],113.3
phenyl,O=C(Cc1ccccc1)Nc1cccc(CO)c1,O=C(Cc1ccccc1)Nc1[c]c(CO)ccc1 + [H],113.3
mercapto,O=C(CS)Nc1cccc(CO)c1,O=C(CS)Nc1[c]c(CO)ccc1 + [H],113.3
cyano,N#CCC(=O)Nc1cccc(CO)c1,N#CCC(=O)Nc1[c]c(CO)ccc1 + [H],113.3
bromo,O=C(CBr)Nc1cccc(CO)c1,O=C(CBr)Nc1[c]c(CO)ccc1 + [H],113.3
vinyl,C=CCC(=O)Nc1cccc(CO)c1,C=CCC(=O)Nc1[c]c(CO)ccc1 + [H],113.4
tert-butyl,CC(C)(C)CC(=O)Nc1cccc(CO)c1,CC(C)(C)CC(=O)Nc1[c]c(CO)ccc1 + [H],113.4
methylthio,CSCC(=O)Nc1cccc(CO)c1,CSCC(=O)Nc1[c]c(CO)ccc1 + [H],113.4
hydroxymethyl,O=C(CCO)Nc1cccc(CO)c1,O=C(CCO)Nc1[c]c(CO)ccc1 + [H],113.4
nitro,O=C(C[N+](=O)[O-])Nc1cccc(CO)c1,O=C(C[N+](=O)[O-])Nc1[c]c(CO)ccc1 + [H],113.4
methyl,CCC(=O)Nc1cccc(CO)c1,CCC(=O)Nc1[c]c(CO)ccc1 + [H],113.4
H,CC(=O)Nc1cccc(CO)c1,CC(=O)Nc1[c]c(CO)ccc1 + [H],113.4
ethynyl,C#CCC(=O)Nc1cccc(CO)c1,C#CCC(=O)Nc1[c]c(CO)ccc1 + [H],113.5
fluoro,O=C(CF)Nc1cccc(CO)c1,O=C(CF)Nc1[c]c(CO)ccc1 + [H],113.5
trifluoromethyl,O=C(CC(F)(F)F)Nc1cccc(CO)c1,O=C(CC(F)(F)F)Nc1[c]c(CO)ccc1 + [H],113.5
dimethylamino,CN(C)CC(=O)Nc1cccc(CO)c1,CN(C)CC(=O)Nc1[c]c(CO)ccc1 + [H],113.5
methoxy,COCC(=O)Nc1cccc(CO)c1,COCC(=O)Nc1[c]c(CO)ccc1 + [H],113.6
amino,NCC(=O)Nc1cccc(CO)c1,NCC(=O)Nc1[c]c(CO)ccc1 + [H],113.6
acetoxy,CC(=O)OCC(=O)Nc1cccc(CO)c1,CC(=O)OCC(=O)Nc1[c]c(CO)ccc1 + [H],113.6
hydroxy,O=C(CO)Nc1cccc(CO)c1,O=C(CO)Nc1[c]c(CO)ccc1 + [H],113.7
ethyl,CCCC(=O)Nc1cccc(CO)c1,CCCC(=O)Nc1[c]c(CO)ccc1 + [H],113.8
isopropyl,CC(C)CC(=O)Nc1cccc(CO)c1,CC(C)CC(=O)Nc1[c]c(CO)ccc1 + [H],113.8
methoxycarbonyl,COC(=O)CC(=O)Nc1cccc(CO)c1,COC(=O)CC(=O)Nc1[c]c(CO)ccc1 + [H],113.8
cyclopropyl,O=C(CC1CC1)Nc1cccc(CO)c1,O=C(CC1CC1)Nc1[c]c(CO)ccc1 + [H],113.9
chloro,O=C(CCl)Nc1cccc(CO)c1,O=C(CCl)Nc1[c]c(CO)ccc1 + [H],114.2

Deprotonation enthalpy:

substituent,molecule,product,deprotonation enthalpy (kcal/mol)
4-nitrophenyl,CCC(O)Cc1ccc([N+](=O)[O-])cc1,CCC([O-])Cc1ccc([N+](=O)[O-])cc1,358.8
formyl,CCC(O)CC=O,CCC([O-])CC=O,365.6
trifluoromethyl,CCC(O)CC(F)(F)F,CCC([O-])CC(F)(F)F,365.8
benzyl,CCC(O)CCc1ccccc1,CCC([O-])CCc1ccccc1,366.8
propargyl,C#CCCC(O)CC,C#CCCC([O-])CC,367.8
phenyl,CCC(O)Cc1ccccc1,CCC([O-])Cc1ccccc1,369.0
tert-butyl,CCC(O)CC(C)(C)C,CCC([O-])CC(C)(C)C,369.2
methylthio,CCC(O)CSC,CCC([O-])CSC,369.4
4-methylphenyl,CCC(O)Cc1ccc(C)cc1,CCC([O-])Cc1ccc(C)cc1,369.7
amino,CCC(O)CN,CCC([O-])CN,370.5
aminomethyl,CCC(O)CCN,CCC([O-])CCN,371.4
H,CCC(C)O,CCC(C)[O-],375.1